## Computed bond dissociation enthalpies (isolated molecules, 298.15 K, some bonds left out, from a machine-learned potential, ±0.02 eV)

### CC(=O)C(N)C(=O)OCC=O

| bond | radicals formed | bond dissociation enthalpy (eV) |
| --- | --- | --- |
| C-C | acetyl radical, C[C]=O + N[CH]C(=O)OCC=O | 2.743 |
| C-H | CC(=O)[C](N)C(=O)OCC=O + hydrogen atom, [H] | 3.102 |
| C-N | CC(=O)[CH]C(=O)OCC=O + amino radical, [NH2] | 3.463 |
| C-C | [CH2]OC(=O)C(N)C(C)=O + formyl radical, [CH]=O | 3.569 |
| C-C | methyl radical, [CH3] + NC([C]=O)C(=O)OCC=O | 3.776 |
| C-H | CC(=O)C(N)C(=O)O[CH]C=O + hydrogen atom, [H] | 3.902 |
| C-H | CC(=O)C(N)C(=O)OC[C]=O + hydrogen atom, [H] | 3.911 |
| C-H | [CH2]C(=O)C(N)C(=O)OCC=O + hydrogen atom, [H] | 4.198 |
| C-O | CC(=O)C(N)[C]=O + [O]CC=O | 4.393 |
| N-H | CC(=O)C([NH])C(=O)OCC=O + hydrogen atom, [H] | 4.443 |

### CC(=O)C(N)C(=O)OCCN

| bond | radicals formed | bond dissociation enthalpy (eV) |
| --- | --- | --- |
| C-C | acetyl radical, C[C]=O + N[CH]C(=O)OCCN | 2.774 |
| C-H | CC(=O)[C](N)C(=O)OCCN + hydrogen atom, [H] | 3.101 |
| C-N | CC(=O)[CH]C(=O)OCCN + amino radical, [NH2] | 3.471 |
| C-C | [CH2]OC(=O)C(N)C(C)=O + [CH2]N | 3.653 |
| C-C | methyl radical, [CH3] + NCCOC(=O)C(N)[C]=O | 3.761 |
| C-N | [CH2]COC(=O)C(N)C(C)=O + amino radical, [NH2] | 3.800 |
| C-H | CC(=O)C(N)C(=O)OC[CH]N + hydrogen atom, [H] | 3.934 |
| C-H | [CH2]C(=O)C(N)C(=O)OCCN + hydrogen atom, [H] | 4.209 |
| C-H | CC(=O)C(N)C(=O)O[CH]CN + hydrogen atom, [H] | 4.312 |
| N-H | CC(=O)C([NH])C(=O)OCCN + hydrogen atom, [H] | 4.364 |
| C-O | CC(=O)C(N)[C]=O + NCC[O] | 4.388 |
| N-H | CC(=O)C(N)C(=O)OCC[NH] + hydrogen atom, [H] | 4.457 |

### CC(=O)C(N)C(=O)OCF

| bond | radicals formed | bond dissociation enthalpy (eV) |
| --- | --- | --- |
| C-C | acetyl radical, C[C]=O + N[CH]C(=O)OCF | 2.652 |
| C-H | CC(=O)[C](N)C(=O)OCF + hydrogen atom, [H] | 3.024 |
| C-N | CC(=O)[CH]C(=O)OCF + amino radical, [NH2] | 3.405 |
| C-C | methyl radical, [CH3] + NC([C]=O)C(=O)OCF | 3.766 |
| C-O | CC(=O)C(N)[C]=O + [O]CF | 4.089 |
| C-H | [CH2]C(=O)C(N)C(=O)OCF + hydrogen atom, [H] | 4.159 |
| C-H | CC(=O)C(N)C(=O)O[CH]F + hydrogen atom, [H] | 4.409 |
| N-H | CC(=O)C([NH])C(=O)OCF + hydrogen atom, [H] | 4.431 |
| C-F | [CH2]OC(=O)C(N)C(C)=O + fluorine atom, [F] | 4.974 |

### CC(=O)C(N)C(=O)OCN

| bond | radicals formed | bond dissociation enthalpy (eV) |
| --- | --- | --- |
| C-C | acetyl radical, C[C]=O + N[CH]C(=O)OCN | 2.682 |
| C-H | CC(=O)[C](N)C(=O)OCN + hydrogen atom, [H] | 3.086 |
| C-N | CC(=O)[CH]C(=O)OCN + amino radical, [NH2] | 3.432 |
| C-C | methyl radical, [CH3] + NCOC(=O)C(N)[C]=O | 3.716 |
| C-N | [CH2]OC(=O)C(N)C(C)=O + amino radical, [NH2] | 3.972 |
| C-H | [CH2]C(=O)C(N)C(=O)OCN + hydrogen atom, [H] | 4.211 |
| C-H | CC(=O)C(N)C(=O)O[CH]N + hydrogen atom, [H] | 4.273 |
| C-O | CC(=O)C(N)[C]=O + NC[O] | 4.347 |
| N-H | CC(=O)C([NH])C(=O)OCN + hydrogen atom, [H] | 4.410 |
| N-H | CC(=O)C(N)C(=O)OC[NH] + hydrogen atom, [H] | 4.517 |